Calculated geometry of Cc1nnn(C(F)F)c1CS[C@@]1(C)O[C@@]2(C)[C@@H](O)O[C@H]2S1, C11H15F2N3O3S2 (isolated molecules, Å, at the energy minimum)

36
Cc1nnn(C(F)F)c1CS[C@@]1(C)O[C@@]2(C)[C@@H](O)O[C@H]2S1
O -1.1052 1.9859 -1.1461
N 4.6344 0.5455 1.0527
C -1.8268 0.9923 -1.7291
S -1.4188 -2.1159 -0.1802
C 3.0865 1.3031 -0.2748
F 3.6518 -2.5713 1.0479
H -0.7640 1.6636 -0.2931
H 4.6317 -1.4528 2.3904
C 2.4610 2.2559 -1.2291
H -2.5320 -1.6791 -2.2335
H -4.4815 0.2537 -2.1529
O -2.5091 0.1511 0.5156
C -1.5053 -0.7228 0.9875
H -2.9136 -1.6484 2.3039
H -2.3084 1.4114 -2.6117
H 0.9338 -0.4170 -0.9702
C 2.5880 0.1338 0.2438
N 4.3354 1.5102 0.2453
C -2.7692 0.1067 -0.8747
S 0.0981 0.1984 1.2066
C -1.9269 -1.1945 2.3654
H -1.2083 -1.9133 2.7524
F 2.6541 -1.5917 2.6951
N 3.5801 -0.2989 1.0741
H 1.3666 -1.6212 0.2559
H -4.7742 -0.5848 -0.6173
C -4.2498 0.2443 -1.0890
H 2.2102 3.1900 -0.7284
H -1.9602 -0.3416 3.0418
C -2.0064 -1.0703 -1.5004
C 3.6930 -1.4841 1.8466
H 1.5457 1.8459 -1.6504
H -4.6004 1.1755 -0.6469
O -1.0513 -0.1859 -2.1070
H 3.1523 2.4845 -2.0375
C 1.2889 -0.5580 0.0476

Rotational constants (GHz): 0.475, 0.186, 0.155